## Geometry, calculated (isolated molecules, Å, at the energy minimum)

### Nc1ccc([C@@H]2N[C@H]2O)cc1, C8H10N2O

Rotational constants (GHz): 3.577, 0.537, 0.495

21
Nc1ccc([C@@H]2N[C@H]2O)cc1
H 3.1808 1.4857 -3.0877
H -1.9928 -2.2714 -0.0574
H -1.5632 -2.1494 3.5062
H -0.4490 -0.0227 3.2396
C -1.3958 -1.4525 0.3231
H -2.1695 -3.0134 2.2274
C -0.5315 -0.1910 2.1735
H 0.9447 2.3693 -0.6428
O 2.8043 1.7252 -2.2383
H 0.4748 2.2047 -2.8760
C -1.2865 -1.2656 1.7018
C 0.0053 0.4747 -0.0925
N 0.4032 1.2793 -2.4676
C -0.7581 -0.5926 -0.5606
H 0.6862 1.4919 1.6698
H 1.9304 -0.1729 -2.0548
C 0.7300 1.3768 -1.0205
N -1.9790 -2.0945 2.5912
H -0.8600 -0.7343 -1.6275
C 0.1040 0.6644 1.2843
C 1.7216 0.8884 -1.9912

### Nc1ccc([C@@H]2N[C@H]2[SiH3])cc1, C8H12N2Si

Rotational constants (GHz): 3.074, 0.407, 0.385

23
Nc1ccc([C@@H]2N[C@H]2[SiH3])cc1
H -0.1968 1.0000 2.0084
H -0.2965 3.5955 2.6034
C -0.5020 2.3039 0.2606
C -0.1376 -0.2670 0.2440
C -0.7635 -0.6153 -0.9522
H 1.3458 -0.8614 1.6741
H 1.4664 4.0780 1.0188
H -0.3094 2.2465 -0.8056
H 1.9953 -2.9044 0.4674
H -2.1669 2.0375 1.4558
Si 0.0202 3.8299 1.1772
N -1.7657 1.6139 0.6251
C 0.8533 -1.1080 0.7417
H -0.8965 -2.0231 -2.5621
H 0.2886 -4.1126 -2.4563
C -0.4008 -1.7665 -1.6343
H -0.7201 5.0200 0.7133
H -1.5532 0.0172 -1.3345
C -0.4908 0.9816 0.9641
H 1.4103 -4.4588 -1.2852
C 0.5973 -2.6066 -1.1344
N 1.0017 -3.7360 -1.8540
C 1.2208 -2.2642 0.0647

### Nc1ccc([C@H]2N[C@H]2c2ccc(N)cc2)cc1, C14H15N3

Rotational constants (GHz): 0.700, 0.326, 0.251

32
Nc1ccc([C@H]2N[C@H]2c2ccc(N)cc2)cc1
C 0.8102 -0.7346 0.9546
H -2.0531 0.1971 -0.8395
H -0.1134 -0.7565 5.2862
H 1.7887 2.4413 -2.9747
H 1.6104 -1.7959 -1.3272
H 1.6256 -0.0152 -3.0018
C 0.9417 1.9517 -2.5110
H 1.4344 -0.3097 0.1802
N 0.1604 -0.1327 4.5455
C -0.2280 -2.3794 -0.6856
N 0.8688 -2.3999 -1.6701
C -1.1350 2.0701 -1.3103
H -0.8116 4.5948 -1.7468
C -0.3190 -1.5742 -1.9390
C -0.7713 -1.7483 2.9902
C -0.2263 -0.0894 -1.9246
H -0.9376 -1.9888 -2.7272
H -1.9065 2.6535 -0.8241
H -1.3923 -2.1523 3.7795
C -0.0519 2.7212 -1.9049
C -0.8540 -2.2709 1.7070
C 0.9016 -0.2072 2.2345
H -1.5396 -3.0863 1.5136
H 1.5892 0.6056 2.4310
H -0.7890 -3.3057 -0.6744
C 0.1115 -0.7060 3.2710
N 0.0671 4.1124 -1.8363
H 1.0351 0.3176 4.7581
C -0.0732 -1.7760 0.6622
C -1.2170 0.6857 -1.3228
C 0.8482 0.5657 -2.5217
H 0.6258 4.5122 -2.5717

### Nc1ccc([C@@H]2N[C@@H]2c2ccco2)cc1, C12H12N2O

Rotational constants (GHz): 0.984, 0.422, 0.360

27
Nc1ccc([C@@H]2N[C@@H]2c2ccco2)cc1
H -3.5209 -2.6597 -0.9525
C 1.3872 1.0781 1.4531
C 0.3918 -0.0360 -1.2310
N -3.3265 -1.9665 -1.6561
H 1.0016 -1.7993 -0.1928
C -1.0452 -1.9374 -0.8252
C -0.6654 0.5848 -1.8948
H -0.6369 2.5213 3.4325
C -2.1038 -1.3095 -1.4816
H 1.9850 1.2530 -1.9584
N 2.7508 0.0264 -0.3259
C -0.0050 1.7766 2.9862
H -0.5257 1.5724 -2.3164
O 0.6426 2.1498 1.8483
C 0.3085 0.5017 3.3170
C 1.2221 0.0430 2.3130
C 2.1555 1.2483 0.2165
H 3.6541 0.2302 -0.7339
H -0.0601 -0.0436 4.1674
H 1.6960 -0.9180 2.2304
H 2.7240 2.1686 0.1506
H -2.7044 0.4572 -2.5465
C -1.8975 -0.0390 -2.0224
C 1.6843 0.6782 -1.0894
C 0.1853 -1.3064 -0.7007
H -1.1875 -2.9283 -0.4130
H -4.1098 -1.3457 -1.7748

### Nc1ccc([C@@H]2N[C@H]2c2ccco2)cc1, C12H12N2O

Rotational constants (GHz): 2.156, 0.247, 0.228

27
Nc1ccc([C@@H]2N[C@H]2c2ccco2)cc1
H 0.3309 -3.9442 -2.0358
C 2.4346 -1.6075 -0.7849
C 1.4943 -0.7124 -0.2904
H -1.3824 0.6304 -1.7390
H -1.4490 -0.3688 0.9921
N -1.7386 0.7547 -0.7970
C 0.1291 -0.9605 -0.4142
C -0.2702 -2.1406 -1.0448
C 2.0289 -2.7831 -1.4165
H 3.4907 -1.3946 -0.6791
C -1.2377 2.3689 1.0139
H 1.8298 0.1866 0.2094
C -2.4889 2.7719 1.3459
H -0.4147 4.2729 3.4213
H -3.3927 2.4655 0.8516
N 2.9673 -3.6582 -1.9665
H -3.1090 4.1906 2.9880
O -0.3154 2.9470 1.8348
C -2.3355 3.6669 2.4555
C -0.8926 -0.0250 0.1281
C -0.7163 1.4442 0.0006
H 0.1815 1.7749 -0.5079
H 2.6504 -4.6103 -2.0407
C 0.6609 -3.0387 -1.5430
C -1.0065 3.7353 2.7047
H 3.8772 -3.6089 -1.5397
H -1.3260 -2.3572 -1.1463

### O=C(O)[C@@H]1N[C@@H]1C1CCC1, C7H11NO2

Rotational constants (GHz): 2.428, 0.845, 0.750

21
O=C(O)[C@@H]1N[C@@H]1C1CCC1
C 0.6338 -0.9543 -0.3437
H -0.5762 2.9844 -0.6488
C -1.1117 0.8851 -0.9438
H 0.1161 -2.9787 0.4329
H 1.9107 -0.8223 1.2246
H 1.2733 1.0111 -2.0935
H -2.0040 0.9486 -0.3249
C -0.3522 -1.5001 1.9525
C 0.3302 -1.9609 0.7219
H -1.8622 -1.8304 2.9934
H 0.6440 -1.3561 -1.3514
H -0.6511 2.5827 -2.3735
H 1.7564 2.0678 -0.7517
H -1.3153 0.2414 -1.8006
N 1.7011 -1.4970 0.4913
C 0.9358 1.4940 -1.1757
C -0.4239 2.1956 -1.3835
C 0.2136 0.4764 -0.2594
O -1.4843 -2.1905 2.1813
H 0.2294 0.8226 0.7734
O 0.0367 -0.6194 2.6792